Computed isomers (gas phase, 298.15 K, ±0.2 kcal/mol)

C7H10O6S

isomer: enthalpy above the lowest of these (kcal/mol)
CS(=O)(=O)C(=O)/C=C/[C@H](O)CC(=O)O: 0.0
CS(=O)(=O)C(=O)/C=C\[C@H](O)CC(=O)O: 2.2

C7H11NOS2

C=C[C@H](S/C=C\SC)C(N)=O: 0.0
C=C[C@H](S/C=C/SC)C(N)=O: 1.9